# Calculated heats of reaction (gas phase, 298.15 K, ±0.03 eV)

reaction: type, reaction enthalpy (eV)
c1n[nH]c2c1CCC2 + ClCl ⇌ ClC1CCc2cn[nH]c21 + Cl: chlorination of a saturated carbon, -1.305
c1n[nH]c2c1CCC2 + ClCl ⇌ ClC1CCc2[nH]ncc21 + Cl: chlorination of a saturated carbon, -1.351
ClC1CNCCCN1 + ClCl ⇌ ClC1(Cl)CNCCCN1 + Cl: chlorination of a saturated carbon, -1.237
ClC1CNCCCN1 + O ⇌ OC1CNCCCN1 + Cl: exchange of chlorine for hydroxyl, 0.170
CC(=O)COC(=O)CO + C ⇌ CC(C)=O + COC(=O)CO: exchange of groups with methane, 0.108
CC(=O)COC(=O)CO + O ⇌ CC(=O)CO + O=C(O)CO: hydrolysis of the C(=O)-O bond, 0.034